# Geometry, computed (gas phase, Å, at the energy minimum)

25
C13H11N
C -0.3401 0.8354 -0.9605
H 3.0161 -0.4792 3.7573
H 0.1257 2.5728 2.0207
H 1.3831 0.1198 -2.1419
H 3.1237 0.7732 -0.6115
C -2.0537 -0.8688 -1.7462
C 2.6813 0.1348 2.9586
H -2.3552 -0.2051 -2.5459
H 0.0527 -1.1732 0.8684
H -0.7745 1.3616 -1.8165
C 2.0887 0.9828 -0.3751
H -1.1497 -3.3361 0.9826
C 1.1242 0.6231 -1.2185
H -3.4531 -2.4099 -2.2830
C 0.3748 2.0119 1.1296
H -1.6101 1.9196 0.4850
H 2.4091 2.5980 0.9660
N -2.3593 -2.9818 -0.6418
C -1.3936 -2.6183 0.2100
C -1.0527 -0.5004 -0.8566
C 1.8286 1.6692 0.9395
C -0.7198 -1.4073 0.1471
C -0.5819 1.6489 0.2787
C -2.6708 -2.1075 -1.5985
C 2.3065 0.8363 2.0527

Structure: C#C[C@H]1C=C[C@@H](c2ccncc2)C=C1